# Calculated reaction enthalpies from bond strengths (isolated molecules, 298.15 K, bond dissociation enthalpies in kJ/mol, machine-learned potential, ±2 kJ/mol)

CC(C)c1ccc([N+](=O)[O-])[nH]1 + water, O -> methanol, CO + CCc1ccc([N+](=O)[O-])[nH]1: ΔH 68.0 kJ/mol
  broken: C-C in CC(C)c1ccc([N+](=O)[O-])[nH]1 307.7, O-H in water, O 496.4
  formed: C-O in methanol, CO 384.1, C-H in CCc1ccc([N+](=O)[O-])[nH]1 352.0

CCc1ccc(C)[nH]1 + chloromethane, CCl -> CCCc1ccc(C)[nH]1 + hydrogen chloride, Cl: ΔH -33.2 kJ/mol
  broken: C-H in CCc1ccc(C)[nH]1 422.6, C-Cl in chloromethane, CCl 349.7
  formed: C-C in CCCc1ccc(C)[nH]1 374.4, H-Cl in hydrogen chloride, Cl 431.1

CCc1ccc(Cl)[nH]1 + ammonia, N -> CCc1ccc(N)[nH]1 + hydrogen chloride, Cl: ΔH -9.5 kJ/mol
  broken: C-Cl in CCc1ccc(Cl)[nH]1 426.0, N-H in ammonia, N 448.6
  formed: C-N in CCc1ccc(N)[nH]1 453.0, Cl-H in hydrogen chloride, Cl 431.1

CCc1ccc(N(C)C)[nH]1 + chlorine, ClCl -> CCc1[nH]c(N(C)C)cc1Cl + hydrogen chloride, Cl: ΔH -120.3 kJ/mol
  broken: C-H in CCc1ccc(N(C)C)[nH]1 496.5, Cl-Cl in chlorine, ClCl 242.0
  formed: C-Cl in CCc1[nH]c(N(C)C)cc1Cl 427.7, H-Cl in hydrogen chloride, Cl 431.1

CCc1ccc(OC(C)=O)[nH]1 + hydrogen fluoride, F -> CCc1ccc(F)[nH]1 + acetic acid, CC(=O)O: ΔH 17.4 kJ/mol
  broken: C-O in CCc1ccc(OC(C)=O)[nH]1 444.0, F-H in hydrogen fluoride, F 570.3
  formed: C-F in CCc1ccc(F)[nH]1 539.6, O-H in acetic acid, CC(=O)O 457.3

CCc1ccc(OC)[nH]1 + chloromethane, CCl -> methane, C + CCc1[nH]c(OC)cc1Cl: ΔH -18.6 kJ/mol
  broken: H-C in CCc1ccc(OC)[nH]1 498.1, C-Cl in chloromethane, CCl 349.7
  formed: H-C in methane, C 438.0, C-Cl in CCc1[nH]c(OC)cc1Cl 428.4